## Conformers (computed, isolated molecules, atoms numbered as in the SMILES, hydrogens last, machine-learned potential, ±0.1 kcal/mol)

### C=C/C=C(/NC(C)=O)C(=O)c1ccc(Cl)cc1

conformer,shape,ΔE (kcal/mol)
1,C1-C2-C3-C4 -178°; C3-C4-N5-C6 -3°; C4-N5-C6-C7 173°; C3-C4-C9-O10 -150°; C4-C9-C11-C12 -152°,0.00
2,C1-C2-C3-C4 -179°; C3-C4-N5-C6 -9°; C4-N5-C6-C7 180°; C3-C4-C9-O10 -148°; C4-C9-C11-C12 31°,0.00
3,C1-C2-C3-C4 44°; C3-C4-N5-C6 -3°; C4-N5-C6-C7 177°; C3-C4-C9-O10 -145°; C4-C9-C11-C12 27°,3.26
4,C1-C2-C3-C4 -44°; C3-C4-N5-C6 0°; C4-N5-C6-C7 -172°; C3-C4-C9-O10 145°; C4-C9-C11-C12 158°,3.30
5,C1-C2-C3-C4 179°; C3-C4-N5-C6 179°; C4-N5-C6-C7 179°; C3-C4-C9-O10 79°; C4-C9-C11-C12 -177°,3.49

### C=C/C=C(\NC(C)=O)C(=O)c1ccc(Cl)cc1

conformer,shape,ΔE (kcal/mol)
1,C1-C2-C3-C4 180°; C3-C4-N5-C6 53°; C4-N5-C6-C7 163°; C3-C4-C9-O10 -168°; C4-C9-C11-C12 -141°,0.00
2,C1-C2-C3-C4 174°; C3-C4-N5-C6 143°; C4-N5-C6-C7 -179°; C3-C4-C9-O10 -38°; C4-C9-C11-C12 154°,1.99
3,C1-C2-C3-C4 -173°; C3-C4-N5-C6 -144°; C4-N5-C6-C7 177°; C3-C4-C9-O10 39°; C4-C9-C11-C12 28°,2.03
4,C1-C2-C3-C4 175°; C3-C4-N5-C6 -61°; C4-N5-C6-C7 6°; C3-C4-C9-O10 -150°; C4-C9-C11-C12 37°,2.40
5,C1-C2-C3-C4 -52°; C3-C4-N5-C6 -52°; C4-N5-C6-C7 -174°; C3-C4-C9-O10 -155°; C4-C9-C11-C12 -144°,3.91

### COc1ccc(CSSCOC(F)(F)F)cc1

conformer,shape,ΔE (kcal/mol)
1,C1-O2-C3-C4 0°; C5-C6-C7-S8 -103°; C6-C7-S8-S9 61°; C7-S8-S9-C10 -89°; S8-S9-C10-O11 -74°,0.00
2,C1-O2-C3-C4 -179°; C5-C6-C7-S8 74°; C6-C7-S8-S9 61°; C7-S8-S9-C10 -89°; S8-S9-C10-O11 -78°,0.30
3,C1-O2-C3-C4 179°; C5-C6-C7-S8 -69°; C6-C7-S8-S9 -61°; C7-S8-S9-C10 98°; S8-S9-C10-O11 -94°,0.49
4,C1-O2-C3-C4 180°; C5-C6-C7-S8 -71°; C6-C7-S8-S9 -54°; C7-S8-S9-C10 -83°; S8-S9-C10-O11 77°,0.54
5,C1-O2-C3-C4 2°; C5-C6-C7-S8 -102°; C6-C7-S8-S9 56°; C7-S8-S9-C10 84°; S8-S9-C10-O11 -76°,0.69